Calculated conformers (isolated molecules, atoms numbered as in the SMILES, hydrogens last, machine-learned potential, ±0.4 kJ/mol)

**C#CC/C=C/[C@@H]1C[C@H]1[S@](C)=O**

| conformer | shape | ΔE (kJ/mol) |
| --- | --- | --- |
| 1 | C2-C3-C4-C5 1°; C4-C5-C6-C7 -148°; C7-C8-S9-C10 147° | 0.0 |
| 2 | C2-C3-C4-C5 -121°; C4-C5-C6-C7 -18°; C7-C8-S9-C10 148° | 6.7 |
| 3 | C2-C3-C4-C5 123°; C4-C5-C6-C7 96°; C7-C8-S9-C10 148° | 7.4 |
| 4 | C2-C3-C4-C5 -124°; C4-C5-C6-C7 92°; C7-C8-S9-C10 148° | 7.7 |
| 5 | C2-C3-C4-C5 122°; C4-C5-C6-C7 38°; C7-C8-S9-C10 148° | 10.5 |

**C#CC/C=C/[C@@H]1C[C@@H]1SC**

| conformer | shape | ΔE (kJ/mol) |
| --- | --- | --- |
| 1 | C2-C3-C4-C5 2°; C4-C5-C6-C7 -143°; C7-C8-S9-C10 -144° | 0.0 |
| 2 | C2-C3-C4-C5 121°; C4-C5-C6-C7 -148°; C7-C8-S9-C10 -145° | 1.5 |
| 3 | C2-C3-C4-C5 -123°; C4-C5-C6-C7 -145°; C7-C8-S9-C10 -145° | 2.5 |
| 4 | C2-C3-C4-C5 0°; C4-C5-C6-C7 2°; C7-C8-S9-C10 -143° | 5.3 |

**C#CC/C=C\[C@@H]1C[C@@H]1SC**

| conformer | shape | ΔE (kJ/mol) |
| --- | --- | --- |
| 1 | C2-C3-C4-C5 -110°; C4-C5-C6-C7 -156°; C7-C8-S9-C10 -145° | 0.0 |
| 2 | C2-C3-C4-C5 -73°; C4-C5-C6-C7 -154°; C7-C8-S9-C10 -147° | 0.2 |
| 3 | C2-C3-C4-C5 -74°; C4-C5-C6-C7 -157°; C7-C8-S9-C10 -146° | 0.2 |
| 4 | C2-C3-C4-C5 -86°; C4-C5-C6-C7 -159°; C7-C8-S9-C10 -146° | 0.3 |
| 5 | C2-C3-C4-C5 126°; C4-C5-C6-C7 -148°; C7-C8-S9-C10 -145° | 1.0 |

**C#CC/C=C\[C@@H]1C[C@H]1SC**

| conformer | shape | ΔE (kJ/mol) |
| --- | --- | --- |
| 1 | C2-C3-C4-C5 -108°; C4-C5-C6-C7 118°; C7-C8-S9-C10 -80° | 0.0 |
| 2 | C2-C3-C4-C5 -105°; C4-C5-C6-C7 121°; C7-C8-S9-C10 150° | 1.3 |
| 3 | C2-C3-C4-C5 112°; C4-C5-C6-C7 -49°; C7-C8-S9-C10 146° | 1.9 |
| 4 | C2-C3-C4-C5 111°; C4-C5-C6-C7 -49°; C7-C8-S9-C10 -74° | 2.0 |
| 5 | C2-C3-C4-C5 114°; C4-C5-C6-C7 -51°; C7-C8-S9-C10 -74° | 2.1 |

**C#CC/C=C/[C@@H]1C[C@@H]1c1cccs1**

| conformer | shape | ΔE (kJ/mol) |
| --- | --- | --- |
| 1 | C2-C3-C4-C5 2°; C4-C5-C6-C7 -146°; C7-C8-C9-C10 -131° | 0.0 |
| 2 | C2-C3-C4-C5 124°; C4-C5-C6-C7 -146°; C7-C8-C9-C10 28° | 0.4 |
| 3 | C2-C3-C4-C5 121°; C4-C5-C6-C7 -149°; C7-C8-C9-C10 -134° | 1.8 |
| 4 | C2-C3-C4-C5 2°; C4-C5-C6-C7 -11°; C7-C8-C9-C10 24° | 2.5 |

**C#CC/C=C/[C@@H]1C[C@H]1c1cccs1**

| conformer | shape | ΔE (kJ/mol) |
| --- | --- | --- |
| 1 | C2-C3-C4-C5 122°; C4-C5-C6-C7 -146°; C7-C8-C9-C10 110° | 0.0 |
| 2 | C2-C3-C4-C5 122°; C4-C5-C6-C7 -146°; C7-C8-C9-C10 123° | 0.2 |
| 3 | C2-C3-C4-C5 -1°; C4-C5-C6-C7 -20°; C7-C8-C9-C10 -30° | 0.7 |
| 4 | C2-C3-C4-C5 0°; C4-C5-C6-C7 96°; C7-C8-C9-C10 -26° | 1.6 |
| 5 | C2-C3-C4-C5 -121°; C4-C5-C6-C7 -16°; C7-C8-C9-C10 -20° | 2.1 |